Bond lengths and angles (calculated, isolated molecules, atoms numbered as in the SMILES, hydrogens last)

**CC(=O)CC1=C[C@@H]1OC(F)(F)F**

| bond | length (Å) |
| --- | --- |
| C1-C2 | 1.504 |
| C2=O3 | 1.208 |
| C2-C4 | 1.522 |
| C4-C5 | 1.472 |
| C5=C6 | 1.301 |
| C6-C7 | 1.465 |
| C7-O8 | 1.450 |
| O8-C9 | 1.331 |
| C9-F10 | 1.323 |
| C9-F11 | 1.338 |
| C9-F12 | 1.349 |
| C7-C5 | 1.471 |
| C1-H13 | 1.085 |
| C1-H14 | 1.090 |
| C1-H15 | 1.091 |
| C4-H16 | 1.092 |
| C4-H17 | 1.092 |
| C6-H18 | 1.073 |
| C7-H19 | 1.081 |

| angle | value (degrees) |
| --- | --- |
| C1-C2-O3 | 122.8 |
| C1-C2-C4 | 115.8 |
| O3-C2-C4 | 121.4 |
| C2-C4-C5 | 111.7 |
| C4-C5-C6 | 152.7 |
| C4-C5-C7 | 143.8 |
| C6-C5-C7 | 63.5 |
| C5-C6-C7 | 63.9 |
| C6-C7-O8 | 116.2 |
| C6-C7-C5 | 52.6 |
| O8-C7-C5 | 118.9 |
| C7-O8-C9 | 114.4 |
| O8-C9-F10 | 109.0 |
| O8-C9-F11 | 113.2 |

**CC(=O)CC1=C[C@@H]1[S@@](C)=O**

| bond | length (Å) |
| --- | --- |
| C1-C2 | 1.505 |
| C2=O3 | 1.210 |
| C2-C4 | 1.517 |
| C4-C5 | 1.472 |
| C5=C6 | 1.297 |
| C6-C7 | 1.486 |
| C7-S8 | 1.816 |
| S8-C9 | 1.796 |
| S8=O10 | 1.490 |
| C7-C5 | 1.490 |
| C1-H11 | 1.090 |
| C1-H12 | 1.090 |
| C1-H13 | 1.085 |
| C4-H14 | 1.092 |
| C4-H15 | 1.094 |
| C6-H16 | 1.073 |
| C7-H17 | 1.087 |
| C9-H18 | 1.087 |
| C9-H19 | 1.089 |
| C9-H20 | 1.088 |

| angle | value (degrees) |
| --- | --- |
| C1-C2-O3 | 122.3 |
| C1-C2-C4 | 115.6 |
| O3-C2-C4 | 122.1 |
| C2-C4-C5 | 113.9 |
| C4-C5-C6 | 151.8 |
| C4-C5-C7 | 143.6 |
| C6-C5-C7 | 64.0 |
| C5-C6-C7 | 64.3 |
| C6-C7-S8 | 118.5 |
| C6-C7-C5 | 51.7 |
| S8-C7-C5 | 114.6 |
| C7-S8-C9 | 94.8 |
| C7-S8-O10 | 104.3 |
| C9-S8-O10 | 107.1 |

**CC(=O)C[C@@H]1C=C1NC(C)=O**

| bond | length (Å) |
| --- | --- |
| C1-C2 | 1.505 |
| C2=O3 | 1.214 |
| C2-C4 | 1.518 |
| C4-C5 | 1.511 |
| C5-C6 | 1.516 |
| C6=C7 | 1.301 |
| C7-N8 | 1.358 |
| N8-C9 | 1.384 |
| C9-C10 | 1.503 |
| C9=O11 | 1.211 |
| C7-C5 | 1.479 |
| C1-H12 | 1.091 |
| C1-H13 | 1.085 |
| C1-H14 | 1.090 |
| C4-H15 | 1.093 |
| C4-H16 | 1.095 |
| C5-H17 | 1.090 |
| C6-H18 | 1.072 |
| N8-H19 | 1.010 |
| C10-H20 | 1.089 |
| C10-H21 | 1.084 |
| C10-H22 | 1.090 |

| angle | value (degrees) |
| --- | --- |
| C1-C2-O3 | 121.7 |
| C1-C2-C4 | 116.6 |
| O3-C2-C4 | 121.7 |
| C2-C4-C5 | 112.6 |
| C4-C5-C6 | 122.6 |
| C4-C5-C7 | 119.6 |
| C6-C5-C7 | 51.5 |
| C5-C6-C7 | 62.8 |
| C6-C7-N8 | 154.4 |
| C6-C7-C5 | 65.7 |
| N8-C7-C5 | 139.8 |
| C7-N8-C9 | 125.9 |
| N8-C9-C10 | 115.4 |
| N8-C9-O11 | 120.4 |